**Computed reaction thermochemistry (isolated molecules, 298.15 K, machine-learned potential, ±0.03 eV)**

{"reaction": "ClCCOc1ccccc1 + O[N+](=O)[O-] (nitric acid) → O=[N+]([O-])c1cccc(OCCCl)c1 + O (water)", "type": "nitration of the aromatic ring with nitric acid", "heat_of_reaction_ev": -1.314, "gibbs_energy_of_reaction_ev": -1.241, "log10_k": 21.0}
{"reaction": "ClCCOc1ccccc1 + ClCl (chlorine) → ClCCOc1cccc(Cl)c1 + Cl (hydrogen chloride)", "type": "chlorination of the aromatic ring", "heat_of_reaction_ev": -1.273, "gibbs_energy_of_reaction_ev": -1.253, "log10_k": 21.2}
{"reaction": "ClCCOc1ccccc1 + C (methane) → CCOc1ccccc1 + CCl (chloromethane)", "type": "exchange of groups with methane", "heat_of_reaction_ev": 0.126, "gibbs_energy_of_reaction_ev": 0.070, "log10_k": -1.2}
{"reaction": "ClCCOc1ccccc1 + O[N+](=O)[O-] (nitric acid) → O=[N+]([O-])c1ccccc1OCCCl + O (water)", "type": "nitration of the aromatic ring with nitric acid", "heat_of_reaction_ev": -1.079, "gibbs_energy_of_reaction_ev": -1.022, "log10_k": 17.3}
{"reaction": "CC(C)(C)c1ncnn1C(=O)O + ClCl (chlorine) → CC(C)(C)c1nc(Cl)nn1C(=O)O + Cl (hydrogen chloride)", "type": "chlorination of the aromatic ring", "heat_of_reaction_ev": -1.148, "gibbs_energy_of_reaction_ev": -1.128, "log10_k": 19.1}
{"reaction": "CC(C)(C)c1ncnn1C(=O)O + C (methane) → CC (ethane) + CC(C)c1ncnn1C(=O)O", "type": "exchange of groups with methane", "heat_of_reaction_ev": 0.173, "gibbs_energy_of_reaction_ev": 0.107, "log10_k": -1.8}
{"reaction": "CC(C)(C)c1ncnn1C(=O)O + ClCl (chlorine) → CC(C)(CCl)c1ncnn1C(=O)O + Cl (hydrogen chloride)", "type": "chlorination of a saturated carbon", "heat_of_reaction_ev": -1.234, "gibbs_energy_of_reaction_ev": -1.203, "log10_k": 20.3}
{"reaction": "CC(C)(C)c1ncnn1C(=O)O + CN (methylamine) → CNC(=O)n1ncnc1C(C)(C)C + O (water)", "type": "condensation of the acid with methylamine", "heat_of_reaction_ev": -0.447, "gibbs_energy_of_reaction_ev": -0.428, "log10_k": 7.2}
{"reaction": "Cc1cccc(C(=O)C[N+](=O)[O-])c1 + NO (hydroxylamine) → Cc1cccc(C(C[N+](=O)[O-])=NO)c1 + O (water)", "type": "oxime formation", "heat_of_reaction_ev": -0.487, "gibbs_energy_of_reaction_ev": -0.410, "log10_k": 6.9}
{"reaction": "Cc1cccc(C(=O)C[N+](=O)[O-])c1 + CO (methanol) → COC(O)(C[N+](=O)[O-])c1cccc(C)c1", "type": "addition of methanol to the carbonyl group", "heat_of_reaction_ev": -0.555, "gibbs_energy_of_reaction_ev": 0.032, "log10_k": -0.5}
{"reaction": "Cc1cccc(C(=O)C[N+](=O)[O-])c1 + [H][H] (hydrogen) → Cc1cccc(C(O)C[N+](=O)[O-])c1", "type": "hydrogenation of the C=O bond", "heat_of_reaction_ev": -0.766, "gibbs_energy_of_reaction_ev": -0.375, "log10_k": 6.3}
{"reaction": "Cc1cccc(C(=O)C[N+](=O)[O-])c1 + C#N (hydrogen cyanide) → Cc1cccc(C(O)(C#N)C[N+](=O)[O-])c1", "type": "addition of hydrogen cyanide to the carbonyl group", "heat_of_reaction_ev": -0.438, "gibbs_energy_of_reaction_ev": 0.071, "log10_k": -1.2}